Conformers of C#C[C@@H]1C(=O)OC[C@@H]1OC(C)=O, calculated (gas phase, atoms numbered as in the SMILES, hydrogens last, ±0.1 kcal/mol):

{"conformer": "1", "shape": "C7-C8-O9-C10 81°; C8-O9-C10-C11 179°", "delta_e_kcal_per_mol": 0.00}
{"conformer": "2", "shape": "C7-C8-O9-C10 152°; C8-O9-C10-C11 174°", "delta_e_kcal_per_mol": 0.14}
{"conformer": "3", "shape": "C7-C8-O9-C10 73°; C8-O9-C10-C11 179°", "delta_e_kcal_per_mol": 1.45}
{"conformer": "4", "shape": "C7-C8-O9-C10 -61°; C8-O9-C10-C11 -177°", "delta_e_kcal_per_mol": 2.89}
{"conformer": "5", "shape": "C7-C8-O9-C10 156°; C8-O9-C10-C11 -9°", "delta_e_kcal_per_mol": 7.94}